Bond lengths and angles (calculated, isolated molecules, atoms numbered as in the SMILES, hydrogens last):

CC(C)(N)CC#N:

bond,length (Å)
C1-C2,1.521
C2-C3,1.522
C2-N4,1.458
C2-C5,1.549
C5-C6,1.461
C6#N7,1.156
C1-H8,1.091
C1-H9,1.090
C1-H10,1.088
C3-H11,1.088
C3-H12,1.090
C3-H13,1.090
N4-H14,1.013
N4-H15,1.013
C5-H16,1.091
C5-H17,1.091

angle,value (degrees)
C1-C2-C3,110.4
C1-C2-N4,108.1
C1-C2-C5,107.8
C3-C2-N4,108.0
C3-C2-C5,109.8
N4-C2-C5,112.6
C2-C5-C6,111.7
C5-C6-N7,177.2

C/N=C(/CS)N(C)C:

bond,length (Å)
C1-N2,1.449
N2=C3,1.277
C3-C4,1.504
C4-S5,1.820
C3-N6,1.404
N6-C7,1.451
N6-C8,1.457
C1-H9,1.093
C1-H10,1.092
C1-H11,1.088
C4-H12,1.088
C4-H13,1.084
S5-H14,1.338
C7-H15,1.087
C7-H16,1.089
C7-H17,1.096
C8-H18,1.090
C8-H19,1.096
C8-H20,1.084

angle,value (degrees)
C1-N2-C3,119.6
N2-C3-C4,116.1
N2-C3-N6,125.2
C4-C3-N6,118.7
C3-C4-S5,111.0
C3-N6-C7,118.3
C3-N6-C8,116.4
C7-N6-C8,111.6

C/N=C(\CS)N(C)C:

bond,length (Å)
C1-N2,1.451
N2=C3,1.281
C3-C4,1.509
C4-S5,1.821
C3-N6,1.383
N6-C7,1.452
N6-C8,1.451
C1-H9,1.087
C1-H10,1.094
C1-H11,1.093
C4-H12,1.085
C4-H13,1.087
S5-H14,1.337
C7-H15,1.095
C7-H16,1.088
C7-H17,1.084
C8-H18,1.088
C8-H19,1.095
C8-H20,1.084

angle,value (degrees)
C1-N2-C3,119.2
N2-C3-C4,124.0
N2-C3-N6,119.2
C4-C3-N6,116.8
C3-C4-S5,113.0
C3-N6-C7,120.1
C3-N6-C8,115.7
C7-N6-C8,113.2

O=C(c1cnns1)c1ccc(Cl)nc1OC(F)(F)F:

bond,length (Å)
O1=C2,1.215
C2-C3,1.475
C3:C4,1.374
C4:N5,1.359
N5:N6,1.293
N6:S7,1.671
C2-C8,1.494
C8:C9,1.392
C9:C10,1.385
C10:C11,1.389
C11-Cl12,1.721
C11:N13,1.323
N13:C14,1.315
C14-O15,1.370
O15-C16,1.370
C16-F17,1.320
C16-F18,1.319
C16-F19,1.323
S7:C3,1.693
C14:C8,1.396
C4-H20,1.078
C9-H21,1.081
C10-H22,1.078

angle,value (degrees)
O1-C2-C3,120.5
O1-C2-C8,119.8
C3-C2-C8,119.6
C2-C3-C4,130.3
C2-C3-S7,122.2
C4-C3-S7,107.3
C3-C4-N5,114.4
C4-N5-N6,113.3
N5-N6-S7,112.2
N6-S7-C3,92.9
C2-C8-C9,118.2
C2-C8-C14,125.4
C9-C8-C14,116.3
C8-C9-C10,120.3